A distorted molecule, computed positions (Å) and forces (kJ/mol/Å, ±0.9). Atoms in the order of the SMILES, hydrogens last

C=C[C@@H](N)CBr

Energy above the relaxed shape: 100.2 kJ/mol

atom x y z Fx Fy Fz
C1 0.891 1.846 0.668 373.5 91.5 -870.7
C2 0.567 0.938 -0.281 -17.9 5.8 205.7
C3 -0.340 -0.228 0.096 164.3 160.8 -19.3
N4 -1.350 -0.217 -0.861 -493.4 -32.2 -121.8
C5 0.458 -1.472 -0.039 -59.5 -109.0 238.1
Br6 -0.703 -2.997 0.591 21.8 19.6 -41.3
H7 1.624 2.658 0.343 -114.3 -96.9 59.5
H8 0.614 1.864 1.568 -229.6 -21.8 668.4
H9 0.894 0.963 -1.307 20.6 18.7 -10.7
H10 -0.700 -0.016 1.077 0.8 -33.4 111.4
H11 -2.105 -0.969 -0.641 173.3 145.3 -49.3
H12 -1.909 0.691 -0.823 114.8 -151.6 -5.5
H13 0.700 -1.649 -1.047 43.9 -39.7 -103.9
H14 1.261 -1.594 0.695 1.6 43.0 -60.8